# Calculated electron affinities of radicals (gas phase, 298.15 K, machine-learned potential, ±2 kJ/mol)

radical,anion,electron affinity (kJ/mol)
[CH2]C(=O)c1ccncc1CO,[CH2-]C(=O)c1ccncc1CO,273.5